Bonds broken and formed, calculated (gas phase, 298.15 K, bond dissociation enthalpies in kJ/mol, from a machine-learned potential, ±2 kJ/mol)

CC(=O)Oc1ncc(C2CC2)cn1 + C (methane) -> CC(C)=O (acetone) + Oc1ncc(C2CC2)cn1: ΔH 17.5 kJ/mol
  broken: C-O in CC(=O)Oc1ncc(C2CC2)cn1 346.3, C-H in C (methane) 438.0
  formed: C-C in CC(C)=O (acetone) 352.2, O-H in Oc1ncc(C2CC2)cn1 414.6

CC(=O)Oc1ncc(CN)cn1 + F (hydrogen fluoride) -> CC(=O)Oc1ncc(F)cn1 + CN (methylamine): ΔH 70.3 kJ/mol
  broken: C-C in CC(=O)Oc1ncc(CN)cn1 411.5, F-H in F (hydrogen fluoride) 570.3
  formed: C-F in CC(=O)Oc1ncc(F)cn1 523.7, C-H in CN (methylamine) 387.8